Relaxed molecules, computed positions (bohr). Atoms in the order of the SMILES, hydrogens last

## COCc1ccc(C(C)C)o1

Angles: C1–O2–C3 112°, O2–C3–C4 114°, C3–C4–C5 133°, C3–C4–O11 117°, C5–C4–O11 110°, C4–C5–C6 106°, C5–C6–C7 106°, C6–C7–C8 134°, C6–C7–O11 110°, C8–C7–O11 117°, C7–C8–C9 111°, C7–C8–C10 111°, C9–C8–C10 111°, C4–O11–C7 107°

atom,x (bohr),y (bohr),z (bohr)
C1,-2.648,1.065,6.119
O2,-0.365,-0.295,5.884
C3,1.528,1.101,4.613
C4,0.929,1.650,1.928
C5,0.315,3.796,0.667
C6,-0.100,3.080,-1.909
C7,0.286,0.547,-2.028
C8,0.166,-1.337,-4.116
C9,2.769,-2.477,-4.634
C10,-1.768,-3.403,-3.538
O11,0.923,-0.354,0.302
H12,-3.501,1.447,4.279
H13,-2.337,2.866,7.093
H14,-3.922,-0.095,7.235
H15,3.234,-0.043,4.742
H16,1.864,2.904,5.577
H17,0.172,5.655,1.485
H18,-0.617,4.281,-3.467
H19,-0.447,-0.296,-5.788
H20,2.673,-3.801,-6.210
H21,4.142,-1.013,-5.089
H22,3.443,-3.501,-2.978
H23,-1.233,-4.420,-1.829
H24,-3.641,-2.603,-3.249
H25,-1.864,-4.753,-5.091

## C[C@@H](CS)OC(=O)Cc1ccccc1

Angles: C1–C2–C3 113°, C1–C2–O5 109°, C3–C2–O5 106°, C2–C3–S4 114°, C2–O5–C6 117°, O5–C6–O7 125°, O5–C6–C8 110°, O7–C6–C8 125°, C6–C8–C9 110°, C8–C9–C10 121°, C8–C9–C14 120°, C10–C9–C14 119°, C9–C10–C11 121°, C10–C11–C12 120°, C11–C12–C13 120°, C12–C13–C14 120°, C9–C14–C13 120°

C2 [C@@H]: H18, C3, O5 clockwise seen from C1

atom,x (bohr),y (bohr),z (bohr)
C1,-6.656,1.385,1.088
C2,-3.849,1.924,1.201
C3,-2.801,1.788,3.860
S4,0.513,2.616,4.074
O5,-2.511,0.014,-0.211
C6,-1.985,0.531,-2.639
O7,-2.741,2.359,-3.760
C8,-0.257,-1.475,-3.715
C9,2.197,-1.529,-2.268
C10,2.654,-3.382,-0.453
C11,4.857,-3.333,0.979
C12,6.622,-1.421,0.616
C13,6.182,0.430,-1.197
C14,3.984,0.373,-2.633
H15,-7.057,-0.490,1.838
H16,-7.691,2.775,2.197
H17,-7.315,1.483,-0.858
H18,-3.423,3.752,0.358
H19,-3.113,-0.086,4.652
H20,-3.788,3.152,5.046
H21,1.371,0.719,2.638
H22,-1.204,-3.297,-3.570
H23,0.044,-1.031,-5.701
H24,1.269,-4.855,-0.148
H25,5.188,-4.780,2.383
H26,8.329,-1.374,1.737
H27,7.548,1.920,-1.491
H28,3.636,1.826,-4.028

## CC(=O)N/C=C\C(=O)COC(F)(F)F

Angles: C1–C2–O3 124°, C1–C2–N4 114°, O3–C2–N4 122°, C2–N4–C5 122°, N4–C5–C6 124°, C5–C6–C7 122°, C6–C7–O8 124°, C6–C7–C9 120°, O8–C7–C9 116°, C7–C9–O10 110°, C9–O10–C11 115°, O10–C11–F12 108°, O10–C11–F13 112°, O10–C11–F14 112°, F12–C11–F13 108°, F12–C11–F14 109°, F13–C11–F14 107°

C5=C6 Z: N4 and C7 on the same side

atom,x (bohr),y (bohr),z (bohr)
C1,-1.257,-5.293,-6.153
C2,0.231,-5.247,-3.735
O3,1.584,-6.946,-3.025
N4,-0.045,-3.027,-2.355
C5,1.231,-2.617,-0.162
C6,1.029,-0.490,1.251
C7,-0.616,1.568,0.524
O8,-1.954,1.562,-1.374
C9,-0.771,3.915,2.157
O10,0.971,3.748,4.217
C11,1.001,5.763,5.750
F12,2.696,5.362,7.532
F13,1.611,7.891,4.532
F14,-1.236,6.173,6.847
H15,-3.188,-4.656,-5.847
H16,-1.251,-7.200,-6.902
H17,-0.378,-4.025,-7.516
H18,-1.210,-1.620,-2.932
H19,2.454,-4.157,0.388
H20,2.124,-0.333,2.958
H21,-0.334,5.545,0.979
H22,-2.696,4.084,2.864